**Reaction energies, calculated (isolated molecules, 298.15 K, from a machine-learned potential, ±3 kJ/mol)**

reaction	type	reaction enthalpy (kJ/mol)	Gibbs energy of reaction (kJ/mol)
NCC(=O)NCC(N)=O + water, O = glycine, NCC(=O)O + NCC(N)=O	hydrolysis of the C(=O)-N bond	33	23
NCC(=O)NCC(N)=O + water, O = ammonia, N + NCC(=O)NCC(=O)O	hydrolysis of the C(=O)-N bond	13	15
NCC(=O)NCC(N)=O + chlorine, ClCl = NC(=O)CNC(=O)C(N)Cl + hydrogen chloride, Cl	chlorination of a saturated carbon	-126	-123
NCC(=O)NCC(N)=O + chlorine, ClCl = NCC(=O)NC(Cl)C(N)=O + hydrogen chloride, Cl	chlorination of a saturated carbon	-115	-115
NCC(=O)NCC(N)=O + methane, C = CCNC(=O)CN + formamide, NC=O	exchange of groups with methane	42	30
NCC(=O)NCC(N)=O + methane, C = ethylamine, CCN + NC(=O)CNC=O	exchange of groups with methane	47	38